Calculated isomers of C13H14O2 (gas phase, 298.15 K, machine-learned potential, ±1 kJ/mol)

isomer	enthalpy above the lowest of these (kJ/mol)
C=C/C=C(\CO)C(=O)c1ccc(C)cc1	0
C=C/C=C(/CO)C(=O)c1ccc(C)cc1	5